Deprotonation enthalpies of COc1c[nH]c2cc(OC(C)=O)ccc12 (calculated, gas phase, 298.15 K, machine-learned potential, ±0.03 eV):

ion formed: atom; deprotonation enthalpy (eV)
COc1c[n-]c2cc(OC(C)=O)ccc12: N; 14.930
[CH2-]C(=O)Oc1ccc2c(OC)c[nH]c2c1: C; 15.743